# Computed weakest bonds of unstable molecules (gas phase, 298.15 K, ±2 kJ/mol)

molecule	weakest bond	bond dissociation enthalpy (kJ/mol)
CC(C)(C)CC=CCN[N+](=O)[O-]	N-N	216.3
OOCC=CC1CCC1	O-O	187.5
O=CCOO	O-O	190.4